# Geometry (computed, gas phase, Å, at the energy minimum)

## C=C[C@H](OC(=O)CN(C)C)[C@H]1CO1, C9H15NO3

Rotational constants (GHz): 1.613, 0.404, 0.352

28
C=C[C@H](OC(=O)CN(C)C)[C@H]1CO1 C9H15NO3
C -3.064 -2.766 1.274
C -2.323 -2.161 0.349
C -1.603 -0.865 0.552
O -0.274 -1.051 0.010
C 0.327 0.043 -0.503
O -0.178 1.134 -0.548
C 1.714 -0.325 -1.010
N 2.509 0.737 -1.561
C 2.864 1.762 -0.594
C 1.968 1.298 -2.787
C -1.472 -0.459 1.993
C -1.488 0.949 2.379
O -2.641 0.119 2.569
H -3.194 -2.349 2.263
H -3.578 -3.688 1.049
H -2.224 -2.589 -0.642
H -2.091 -0.061 -0.000
H 2.245 -0.784 -0.173
H 1.582 -1.110 -1.757
H 2.012 2.371 -0.276
H 3.613 2.417 -1.037
H 3.306 1.290 0.283
H 2.716 1.954 -3.232
H 1.048 1.872 -2.633
H 1.765 0.492 -3.492
H -0.960 -1.175 2.627
H -0.995 1.249 3.294
H -1.584 1.698 1.606

## O=C(Nc1cc2ncccc2cn1)c1cccs1, C13H9N3OS

Rotational constants (GHz): 1.457, 0.156, 0.142

27
O=C(Nc1cc2ncccc2cn1)c1cccs1 C13H9N3OS
O -0.605 -0.372 2.404
C -1.443 -0.171 1.544
N -1.154 0.004 0.218
C 0.098 0.011 -0.397
C 1.299 -0.088 0.268
C 2.480 -0.056 -0.500
N 3.684 -0.143 0.137
C 4.760 -0.108 -0.615
C 4.758 0.008 -2.027
C 3.557 0.096 -2.675
C 2.376 0.068 -1.903
C 1.079 0.162 -2.457
N -0.020 0.138 -1.747
C -2.884 -0.105 1.870
C -3.965 0.282 1.117
C -5.182 0.199 1.835
C -4.992 -0.250 3.114
S -3.352 -0.565 3.454
H -1.913 0.092 -0.435
H 1.347 -0.189 1.338
H 5.706 -0.174 -0.091
H 5.695 0.025 -2.564
H 3.497 0.187 -3.751
H 0.964 0.262 -3.531
H -3.902 0.633 0.097
H -6.146 0.461 1.428
H -5.741 -0.409 3.872